Calculated conformers (gas phase, atoms numbered as in the SMILES, hydrogens last, machine-learned potential, ±0.1 kcal/mol)

CC[C@@]1(F)CCCC[C@@H](B(O)O)NC1

conformer	shape	ΔE (kcal/mol)
1	C1-C2-C3-F4 55°; C8-C9-B10-O11 99°; C9-B10-O11-H29 0°; C9-B10-O12-H30 176°; hydrogen bond O11-H···N13 2.28 Å	0.00
2	C1-C2-C3-F4 -68°; C8-C9-B10-O11 -26°; C9-B10-O11-H29 -177°; C9-B10-O12-H30 1°	3.48
3	C1-C2-C3-F4 -64°; C8-C9-B10-O11 -34°; C9-B10-O11-H29 -176°; C9-B10-O12-H30 178°; hydrogen bond N13-H···O12 2.24 Å	3.97
4	C1-C2-C3-F4 -64°; C8-C9-B10-O11 13°; C9-B10-O11-H29 1°; C9-B10-O12-H30 7°	5.28
5	C1-C2-C3-F4 179°; C8-C9-B10-O11 51°; C9-B10-O11-H29 176°; C9-B10-O12-H30 -175°	6.45

C[C@@H](CF)OC(=O)CN(C)C

conformer	shape	ΔE (kcal/mol)
1	C1-C2-C3-F4 52°; C1-C2-O5-C6 82°; C2-O5-C6-O7 2°; O5-C6-C8-N9 180°; C6-C8-N9-C10 -65°	0.00
2	C1-C2-C3-F4 53°; C1-C2-O5-C6 157°; C2-O5-C6-O7 -1°; O5-C6-C8-N9 176°; C6-C8-N9-C10 168°	0.28
3	C1-C2-C3-F4 53°; C1-C2-O5-C6 158°; C2-O5-C6-O7 0°; O5-C6-C8-N9 178°; C6-C8-N9-C10 -167°	0.29
4	C1-C2-C3-F4 54°; C1-C2-O5-C6 160°; C2-O5-C6-O7 -1°; O5-C6-C8-N9 -83°; C6-C8-N9-C10 -59°	0.36
5	C1-C2-C3-F4 53°; C1-C2-O5-C6 81°; C2-O5-C6-O7 2°; O5-C6-C8-N9 97°; C6-C8-N9-C10 -63°	0.71

C=C[C@@H](Br)OC(=O)CCc1ccccc1

conformer	shape	ΔE (kcal/mol)
1	C1-C2-C3-Br4 113°; C2-C3-O5-C6 156°; C3-O5-C6-O7 -3°; O5-C6-C8-C9 146°; C6-C8-C9-C10 -69°	0.00
2	C1-C2-C3-Br4 12°; C2-C3-O5-C6 145°; C3-O5-C6-O7 5°; O5-C6-C8-C9 105°; C6-C8-C9-C10 -56°	0.74
3	C1-C2-C3-Br4 118°; C2-C3-O5-C6 93°; C3-O5-C6-O7 2°; O5-C6-C8-C9 117°; C6-C8-C9-C10 -62°	1.10
4	C1-C2-C3-Br4 7°; C2-C3-O5-C6 150°; C3-O5-C6-O7 -3°; O5-C6-C8-C9 143°; C6-C8-C9-C10 -67°	1.16
5	C1-C2-C3-Br4 118°; C2-C3-O5-C6 106°; C3-O5-C6-O7 -2°; O5-C6-C8-C9 -59°; C6-C8-C9-C10 -58°	1.28

Cc1ncnnc1/C=N/c1cc(Br)cc(N(C)C)c1B(O)O

conformer	shape	ΔE (kcal/mol)
1	N6-C7-C8-N9 -175°; C8-N9-C10-C11 44°; C14-C15-N16-C17 100°; C15-C19-B20-O21 165°; C19-B20-O21-H36 5°; hydrogen bond O21-H···N9 1.88 Å	0.00
2	N6-C7-C8-N9 -171°; C8-N9-C10-C11 42°; C14-C15-N16-C17 29°; C15-C19-B20-O21 2°; C19-B20-O21-H36 0°; hydrogen bond O22-H···N9 1.83 Å	0.23
3	N6-C7-C8-N9 4°; C8-N9-C10-C11 43°; C14-C15-N16-C17 103°; C15-C19-B20-O21 -16°; C19-B20-O21-H36 6°; hydrogen bond O22-H···N9 1.93 Å	3.96
4	N6-C7-C8-N9 176°; C8-N9-C10-C11 -133°; C14-C15-N16-C17 -26°; C15-C19-B20-O21 88°; C19-B20-O21-H36 180°	5.86
5	N6-C7-C8-N9 -173°; C8-N9-C10-C11 -35°; C14-C15-N16-C17 31°; C15-C19-B20-O21 -85°; C19-B20-O21-H36 -179°	8.95

Cc1ncnnc1/C=N\c1cc(Br)cc(N(C)C)c1B(O)O

conformer	shape	ΔE (kcal/mol)
1	N6-C7-C8-N9 -48°; C8-N9-C10-C11 107°; C14-C15-N16-C17 103°; C15-C19-B20-O21 -26°; C19-B20-O21-H36 10°; hydrogen bond O22-H···N9 2.21 Å	0.00
2	N6-C7-C8-N9 131°; C8-N9-C10-C11 126°; C14-C15-N16-C17 -12°; C15-C19-B20-O21 129°; C19-B20-O21-H36 170°	5.87
3	N6-C7-C8-N9 131°; C8-N9-C10-C11 -51°; C14-C15-N16-C17 113°; C15-C19-B20-O21 107°; C19-B20-O21-H36 176°	6.03
4	N6-C7-C8-N9 44°; C8-N9-C10-C11 59°; C14-C15-N16-C17 -35°; C15-C19-B20-O21 80°; C19-B20-O21-H36 179°	10.35

O[C@@H](c1ccc2ncncc2c1)c1cncc2c1SCC2

conformer	shape	ΔE (kcal/mol)
1	H22-O1-C2-C3 -68°; O1-C2-C3-C4 -27°; O1-C2-C13-C14 112°	0.00
2	H22-O1-C2-C3 50°; O1-C2-C3-C4 57°; O1-C2-C13-C14 -20°	0.59
3	H22-O1-C2-C3 48°; O1-C2-C3-C4 -108°; O1-C2-C13-C14 -9°	0.93
4	H22-O1-C2-C3 -174°; O1-C2-C3-C4 -170°; O1-C2-C13-C14 -46°	0.96
5	H22-O1-C2-C3 58°; O1-C2-C3-C4 -166°; O1-C2-C13-C14 134°	1.13